Conformers, computed (gas phase, atoms numbered as in the SMILES, hydrogens last, machine-learned potential, ±0.1 kcal/mol)

**CN(C)/N=C\C=C\C=O**

conformer	shape	relative energy (kcal/mol)
1	C1-N2-N4-C5 -163°; N4-C5-C6-C7 -171°; C6-C7-C8-O9 -179°	0.00
2	C1-N2-N4-C5 75°; N4-C5-C6-C7 -171°; C6-C7-C8-O9 -3°	1.97
3	C1-N2-N4-C5 171°; N4-C5-C6-C7 -12°; C6-C7-C8-O9 178°	2.88

**CP(C)[C@@H]1C(=O)NC(=O)[C@@H]1[N+](=O)[O-]**

conformer	shape	relative energy (kcal/mol)
1	C1-P2-C4-C5 -169°; C8-C10-N11-O12 140°	0.00
2	C1-P2-C4-C5 177°; C8-C10-N11-O12 138°	2.16

**CP(C)[C@@H]1C(=O)NC(=O)[C@H]1[N+](=O)[O-]**

conformer	shape	relative energy (kcal/mol)
1	C1-P2-C4-C5 -174°; C8-C10-N11-O12 -126°	0.00
2	C1-P2-C4-C5 69°; C8-C10-N11-O12 -126°	1.51